Reaction thermochemistry (calculated, gas phase, 298.15 K, from a machine-learned potential, ±3 kJ/mol):

reaction                                                               type                                             heat of reaction (kJ/mol)
C=CC(OC(=O)CCC)C1CCC1 + [H][H] → C=CC(OC(=O)CCC)C(C)CC                 opening of the four-membered ring with hydrogen  -145.1
C=CC(OC(=O)CCC)C1CCC1 + C → C=CC(OC(C)=O)C1CCC1 + CCC                  exchange of groups with methane                  11.7
C=CC(OC(=O)CCC)C1CCC1 + O → C=CC(O)C1CCC1 + CCCC(=O)O                  hydrolysis of the C(=O)-O bond                   14.6
C=CC(OC(=O)CCC)C1CCC1 + [H][H] → C=CC(CCCC)OC(=O)CCC                   opening of the four-membered ring with hydrogen  -141.0
CN=C(CN)Cc1cccs1 + O[N+](=O)[O-] → CN=C(CN)Cc1cc([N+](=O)[O-])cs1 + O  nitration of the aromatic ring with nitric acid  -120.3
CN=C(CN)Cc1cccs1 + ClCl → CN=C(CN)Cc1sccc1Cl + Cl                      chlorination of the aromatic ring                -120.1
CN=C(CN)Cc1cccs1 + [H][H] → CNC(CN)Cc1cccs1                            hydrogenation of the C=N bond                    -91.0
CN=C(CN)Cc1cccs1 + C → CN + CN=C(C)Cc1cccs1                            exchange of groups with methane                  17.2
C#CN1CCC(OC)CC1=O + ClCl → C#CN1CCC(Cl)(OC)CC1=O + Cl                  chlorination of a saturated carbon               -143.1
C#CN1CCC(OC)CC1=O + ClCl → C#CN1CC(Cl)C(OC)CC1=O + Cl                  chlorination of a saturated carbon               -120.7
C#CN1CCC(OC)CC1=O + [H][H] → C=CN1CCC(OC)CC1=O                         hydrogenation of the C#C bond to C=C             -212.6